Calculated positions (bohr), a relaxed molecule. Atoms in the order of the SMILES, hydrogens last

COc1ccc([C@H](C#N)CC(=O)O)cc1:

26
COc1ccc([C@H](C#N)CC(=O)O)cc1
C 0.242 5.818 5.833
O 1.762 3.664 5.384
C 0.940 2.015 3.600
C -1.267 2.312 2.202
C -1.931 0.488 0.419
C -0.425 -1.620 0.014
C -1.132 -3.528 -2.001
C -0.660 -6.120 -1.136
N -0.236 -8.164 -0.489
C 0.316 -3.090 -4.476
C -0.599 -0.743 -5.796
O -2.669 0.170 -5.565
O 1.165 0.203 -7.359
C 1.783 -1.896 1.436
C 2.465 -0.105 3.209
H 1.195 6.884 7.302
H -1.638 5.279 6.481
H 0.079 6.978 4.137
H -2.482 3.925 2.474
H -3.637 0.737 -0.677
H -3.148 -3.364 -2.402
H 0.013 -4.664 -5.777
H 2.339 -2.954 -4.134
H 0.406 1.641 -8.186
H 2.961 -3.549 1.177
H 4.159 -0.311 4.327

Angles: C1–O2–C3 117°, O2–C3–C4 124°, O2–C3–C15 116°, C4–C3–C15 120°, C3–C4–C5 120°, C4–C5–C6 121°, C5–C6–C7 120°, C5–C6–C14 119°, C7–C6–C14 121°, C6–C7–C8 111°, C6–C7–C10 112°, C8–C7–C10 109°, C7–C8–N9 178°, C7–C10–C11 111°, C10–C11–O12 125°, C10–C11–O13 112°, O12–C11–O13 123°, C6–C14–C15 121°, C3–C15–C14 120°